# Effects of one substituent (calculated, gas phase, 298.15 K, ±0.5 kcal/mol)

## Bond dissociation enthalpy

| substituent | molecule | product | bond dissociation enthalpy (kcal/mol) |
| --- | --- | --- | --- |
| dimethylamino | CN(C)CCCCCC(N)=O | [CH2]N(C)C + [CH2]CCCC(N)=O | 83.4 |
| methyl | CCCCCCC(N)=O | [CH2]C + [CH2]CCCC(N)=O | 88.1 |
| aminomethyl | NCCCCCCC(N)=O | [CH2]CN + [CH2]CCCC(N)=O | 88.8 |
| bromo | NC(=O)CCCCCBr | [CH2]CCCC(N)=O + [CH2]Br | 90.4 |
| benzyl | NC(=O)CCCCCCc1ccccc1 | [CH2]CCCC(N)=O + [CH2]Cc1ccccc1 | 91.0 |

| substituent | molecule | product | bond dissociation enthalpy (kcal/mol) |
| --- | --- | --- | --- |
| allyl | C=CCCC(=O)OC(C)=O | C=CCCC(=O)O[C]=O + [CH3] | 90.9 |
| dimethylphosphino | CC(=O)OC(=O)CP(C)C | [CH3] + CP(C)CC(=O)O[C]=O | 91.2 |
| cyanomethyl | CC(=O)OC(=O)CCC#N | [CH3] + N#CCCC(=O)O[C]=O | 91.2 |
| difluoromethyl | CC(=O)OC(=O)CC(F)F | [CH3] + O=[C]OC(=O)CC(F)F | 91.7 |
| carboxy | CC(=O)OC(=O)CC(=O)O | [CH3] + O=[C]OC(=O)CC(=O)O | 93.2 |

## Proton affinity

| substituent | molecule | product | proton affinity (kcal/mol) |
| --- | --- | --- | --- |
| ethynyl | C#CC1CC(=O)N(C(F)(F)F)C1 | C#CC1CC(=[OH+])N(C(F)(F)F)C1 | 199.8 |
| carboxy | O=C(O)C1CC(=O)N(C(F)(F)F)C1 | O=C(O)C1CC(=[OH+])N(C(F)(F)F)C1 | 200.4 |
| methoxycarbonyl | COC(=O)C1CC(=O)N(C(F)(F)F)C1 | COC(=O)C1CC(=[OH+])N(C(F)(F)F)C1 | 202.7 |
| methyl | CC1CC(=O)N(C(F)(F)F)C1 | CC1CC(=[OH+])N(C(F)(F)F)C1 | 202.9 |
| benzyl | O=C1CC(Cc2ccccc2)CN1C(F)(F)F | [OH+]=C1CC(Cc2ccccc2)CN1C(F)(F)F | 206.9 |